**Computed bond dissociation enthalpy by substituent (isolated molecules, 298.15 K, ±2 kJ/mol)**

substituent: molecule | product | bond dissociation enthalpy (kJ/mol)
- methoxy: COC(C)CC[N+](=O)[O-] | CO[C](C)CC[N+](=O)[O-] + [H] | 399.2
- trifluoromethyl: CC(CC[N+](=O)[O-])C(F)(F)F | C[C](CC[N+](=O)[O-])C(F)(F)F + [H] | 414.4
- H: CCCC[N+](=O)[O-] | C[CH]CC[N+](=O)[O-] + [H] | 414.9
- acetyl: CC(=O)C(C)CC[N+](=O)[O-] | C[C](CC[N+](=O)[O-])C(C)=O + [H] | 381.2
- amino: CC(N)CC[N+](=O)[O-] | C[C](N)CC[N+](=O)[O-] + [H] | 383.4
- hydroxy: CC(O)CC[N+](=O)[O-] | C[C](O)CC[N+](=O)[O-] + [H] | 395.6
- cyano: CC(C#N)CC[N+](=O)[O-] | C[C](C#N)CC[N+](=O)[O-] + [H] | 376.6
- methylsulfonyl: CC(CC[N+](=O)[O-])S(C)(=O)=O | C[C](CC[N+](=O)[O-])S(C)(=O)=O + [H] | 399.6
- fluoro: CC(F)CC[N+](=O)[O-] | C[C](F)CC[N+](=O)[O-] + [H] | 413.0
- dimethylphosphoryl: CC(CC[N+](=O)[O-])P(C)(C)=O | C[C](CC[N+](=O)[O-])P(C)(C)=O + [H] | 389.6
- dimethoxyphosphoryloxy: COP(=O)(OC)OC(C)CC[N+](=O)[O-] | COP(=O)(OC)O[C](C)CC[N+](=O)[O-] + [H] | 412.1
- tert-butyl: CC(CC[N+](=O)[O-])C(C)(C)C | C[C](CC[N+](=O)[O-])C(C)(C)C + [H] | 403.4

- 4-pyridyl: O=C=C(CO)c1ccncc1 | O=C=[C]c1ccncc1 + [CH2]O | 357.7
- 2-thienyl: O=C=C(CO)c1cccs1 | O=C=[C]c1cccs1 + [CH2]O | 319.2
- acetoxy: CC(=O)OC(=C=O)CO | CC(=O)O[C]=C=O + [CH2]O | 360.4
- acetyl: CC(=O)C(=C=O)CO | CC(=O)[C]=C=O + [CH2]O | 398.0
- H: O=C=CCO | [CH]=C=O + [CH2]O | 376.1
- formyl: O=C=C(C=O)CO | O=C=[C]C=O + [CH2]O | 402.4